Enthalpies of homolysis (computed, isolated molecules, 298.15 K, ±2 kJ/mol):

CCc1ccc2nc(CN)[nH]c2c1

| bond | radicals formed | enthalpy of homolysis (kJ/mol) |
| --- | --- | --- |
| C-N | [CH2]c1nc2ccc(CC)cc2[nH]1 + amino radical ([NH2]) | 315 |
| C-C | methyl radical ([CH3]) + [CH2]c1ccc2nc(CN)[nH]c2c1 | 321 |
| C-H | CCc1ccc2nc([CH]N)[nH]c2c1 + hydrogen atom ([H]) | 350 |
| C-H | C[CH]c1ccc2nc(CN)[nH]c2c1 + hydrogen atom ([H]) | 363 |
| N-H | CCc1ccc2c(c1)[N]C(CN)=N2 + hydrogen atom ([H]) | 411 |
| N-H | CCc1ccc2nc(C[NH])[nH]c2c1 + hydrogen atom ([H]) | 418 |
| C-H | [CH2]Cc1ccc2nc(CN)[nH]c2c1 + hydrogen atom ([H]) | 425 |
| C-C | ethyl radical ([CH2]C) + NCc1nc2cc[c]cc2[nH]1 | 427 |
| C-C | CCc1ccc2n[c][nH]c2c1 + [CH2]N | 432 |
| C-H | CCc1[c]cc2nc(CN)[nH]c2c1 + hydrogen atom ([H]) | 472 |
| C-H | CCc1[c]c2[nH]c(CN)nc2cc1 + hydrogen atom ([H]) | 474 |
| C-H | CCc1c[c]c2nc(CN)[nH]c2c1 + hydrogen atom ([H]) | 478 |

COCC(=O)C=CCF

| bond | radicals formed | enthalpy of homolysis (kJ/mol) |
| --- | --- | --- |
| C-O | methoxy radical (C[O]) + [CH2]C(=O)C=CCF | 323 |
| C-C | [CH2]OC + O=[C]C=CCF | 329 |
| C-H | COCC(=O)C=C[CH]F + hydrogen atom ([H]) | 335 |
| C-H | CO[CH]C(=O)C=CCF + hydrogen atom ([H]) | 348 |
| C-O | methyl radical ([CH3]) + [O]CC(=O)C=CCF | 348 |
| C-F | [CH2]C=CC(=O)COC + fluorine atom ([F]) | 391 |
| C-C | COC[C]=O + [CH]=CCF | 403 |
| C-H | [CH2]OCC(=O)C=CCF + hydrogen atom ([H]) | 404 |
| C-C | [CH]=CC(=O)COC + [CH2]F | 430 |
| C-H | COCC(=O)C=[C]CF + hydrogen atom ([H]) | 459 |
| C-H | COCC(=O)[C]=CCF + hydrogen atom ([H]) | 460 |

Nc1ccncn1

| bond | radicals formed | enthalpy of homolysis (kJ/mol) |
| --- | --- | --- |
| N-H | [NH]c1ccncn1 + hydrogen atom ([H]) | 420 |
| C-H | Nc1c[c]ncn1 + hydrogen atom ([H]) | 449 |
| C-N | amino radical ([NH2]) + [c]1ccncn1 | 449 |
| C-H | Nc1ccn[c]n1 + hydrogen atom ([H]) | 453 |
| C-H | Nc1[c]cncn1 + hydrogen atom ([H]) | 477 |

CC(C)c1cccc(C(=O)OCCN)c1

| bond | radicals formed | enthalpy of homolysis (kJ/mol) |
| --- | --- | --- |
| C-C | methyl radical ([CH3]) + C[CH]c1cccc(C(=O)OCCN)c1 | 321 |
| C-C | [CH2]OC(=O)c1cccc(C(C)C)c1 + [CH2]N | 346 |
| C-N | [CH2]COC(=O)c1cccc(C(C)C)c1 + amino radical ([NH2]) | 365 |
| C-H | C[C](C)c1cccc(C(=O)OCCN)c1 + hydrogen atom ([H]) | 365 |
| C-H | CC(C)c1cccc(C(=O)OC[CH]N)c1 + hydrogen atom ([H]) | 373 |
| C-O | CC(C)c1cccc(C([O])=O)c1 + [CH2]CN | 377 |
| C-H | CC(C)c1cccc(C(=O)O[CH]CN)c1 + hydrogen atom ([H]) | 410 |
| C-O | CC(C)c1cccc([C]=O)c1 + NCC[O] | 419 |
| N-H | CC(C)c1cccc(C(=O)OCC[NH])c1 + hydrogen atom ([H]) | 421 |
| C-C | isopropyl radical (C[CH]C) + NCCOC(=O)c1c[c]ccc1 | 424 |
| C-H | [CH2]C(C)c1cccc(C(=O)OCCN)c1 + hydrogen atom ([H]) | 426 |
| C-C | CC(C)c1c[c]ccc1 + NCCO[C]=O | 449 |
| C-H | CC(C)c1[c]ccc(C(=O)OCCN)c1 + hydrogen atom ([H]) | 469 |
| C-H | CC(C)c1[c]c(C(=O)OCCN)ccc1 + hydrogen atom ([H]) | 471 |
| C-H | CC(C)c1c[c]cc(C(=O)OCCN)c1 + hydrogen atom ([H]) | 471 |
| C-H | CC(C)c1cc[c]c(C(=O)OCCN)c1 + hydrogen atom ([H]) | 475 |

CC=CC=[N+]=[N-]

| bond | radicals formed | enthalpy of homolysis (kJ/mol) |
| --- | --- | --- |
| C-H | [CH2]C=CC=[N+]=[N-] + hydrogen atom ([H]) | 336 |
| C-H | CC=[C]C=[N+]=[N-] + hydrogen atom ([H]) | 380 |
| C-H | CC=C[C]=[N+]=[N-] + hydrogen atom ([H]) | 384 |
| C-C | [CH]=CC + [CH]=[N+]=[N-] | 428 |
| C-C | methyl radical ([CH3]) + [CH]=CC=[N+]=[N-] | 428 |
| C-H | C[C]=CC=[N+]=[N-] + hydrogen atom ([H]) | 457 |

CC(=O)C(O)C(=O)OCCO

| bond | radicals formed | enthalpy of homolysis (kJ/mol) |
| --- | --- | --- |
| C-C | acetyl radical (C[C]=O) + O=C([CH]O)OCCO | 287 |
| C-C | CC(=O)[CH]O + O=[C]OCCO | 308 |
| C-H | CC(=O)[C](O)C(=O)OCCO + hydrogen atom ([H]) | 330 |
| C-C | methyl radical ([CH3]) + O=[C]C(O)C(=O)OCCO | 367 |
| C-O | CC(=O)[CH]C(=O)OCCO + hydroxyl radical ([OH]) | 373 |
| C-C | [CH2]OC(=O)C(O)C(C)=O + [CH2]O | 374 |
| C-H | CC(=O)C(O)C(=O)OC[CH]O + hydrogen atom ([H]) | 389 |
| C-O | CC(=O)C(O)C([O])=O + [CH2]CO | 390 |
| C-H | [CH2]C(=O)C(O)C(=O)OCCO + hydrogen atom ([H]) | 402 |
| C-O | [CH2]COC(=O)C(O)C(C)=O + hydroxyl radical ([OH]) | 407 |
| C-O | CC(=O)C(O)[C]=O + [O]CCO | 421 |
| C-H | CC(=O)C(O)C(=O)O[CH]CO + hydrogen atom ([H]) | 422 |
| O-H | CC(=O)C(O)C(=O)OCC[O] + hydrogen atom ([H]) | 456 |
| O-H | CC(=O)C([O])C(=O)OCCO + hydrogen atom ([H]) | 458 |